# Calculated conformers (isolated molecules, atoms numbered as in the SMILES, hydrogens last, from a machine-learned potential, ±0.1 kcal/mol)

## N#CC[C@H]1C[C@@H]1/C=C\C(N)=O

conformer: shape | relative energy (kcal/mol)
- 1: C2-C3-C4-C5 84°; C5-C6-C7-C8 150°; C7-C8-C9-N10 -177°; C8-C9-N10-H20 3° | 0.00
- 2: C2-C3-C4-C5 -156°; C5-C6-C7-C8 145°; C7-C8-C9-N10 173°; C8-C9-N10-H20 -13° | 0.44
- 3: C2-C3-C4-C5 -141°; C5-C6-C7-C8 162°; C7-C8-C9-N10 42°; C8-C9-N10-H20 171° | 0.68
- 4: C2-C3-C4-C5 -28°; C5-C6-C7-C8 154°; C7-C8-C9-N10 -170°; C8-C9-N10-H20 13° | 0.75

## O/C=C/C=C/C=C/C(F)(F)F

- 1: H12-O1-C2-C3 0°; C2-C3-C4-C5 -180°; C4-C5-C6-C7 180°; C6-C7-C8-F9 0° | 0.00
- 2: H12-O1-C2-C3 180°; C2-C3-C4-C5 -180°; C4-C5-C6-C7 180°; C6-C7-C8-F9 0° | 0.86
- 3: H12-O1-C2-C3 -1°; C2-C3-C4-C5 -178°; C4-C5-C6-C7 27°; C6-C7-C8-F9 -121° | 3.13
- 4: H12-O1-C2-C3 -3°; C2-C3-C4-C5 -31°; C4-C5-C6-C7 -180°; C6-C7-C8-F9 -3° | 3.26
- 5: H12-O1-C2-C3 179°; C2-C3-C4-C5 -178°; C4-C5-C6-C7 27°; C6-C7-C8-F9 120° | 3.99